# Binding of pairs of molecules, computed (isolated molecules, best geometry found, against the relaxed molecules far apart, ±0.4 kJ/mol)

pair: interaction energy (kJ/mol); closest contact
S (hydrogen sulfide) with C1CCOC1 (tetrahydrofuran): -17.6; H···O 2.07 Å

16
S and C1CCOC1, interaction energy -17.6 kJ/mol
S 2.08 -2.33 0.88
H 0.87 -1.77 1.06
H 2.57 -1.77 1.99
C -0.78 0.65 -1.29
C 0.31 1.23 -0.39
C -0.15 0.76 0.97
O -0.76 -0.52 0.76
C -1.03 -0.70 -0.63
H -0.48 0.55 -2.33
H -1.67 1.27 -1.24
H 1.28 0.78 -0.64
H 0.40 2.31 -0.46
H 0.66 0.64 1.69
H -0.89 1.44 1.40
H -0.35 -1.46 -1.03
H -2.05 -1.06 -0.74